Conformers (calculated, gas phase, atoms numbered as in the SMILES, hydrogens last, ±0.1 kcal/mol)

**C[Si](C)(C)CC(=O)O/N=C\C(F)F**

conformer: shape | ΔE (kcal/mol)
- 1: C1-Si2-C5-C6 -179°; Si2-C5-C6-O7 -86°; C5-C6-O8-N9 -174°; C6-O8-N9-C10 179°; N9-C10-C11-F12 -81° | 0.00
- 2: C1-Si2-C5-C6 -61°; Si2-C5-C6-O7 87°; C5-C6-O8-N9 177°; C6-O8-N9-C10 -174°; N9-C10-C11-F12 160° | 0.13
- 3: C1-Si2-C5-C6 164°; Si2-C5-C6-O7 -94°; C5-C6-O8-N9 -179°; C6-O8-N9-C10 176°; N9-C10-C11-F12 -82° | 0.18
- 4: C1-Si2-C5-C6 52°; Si2-C5-C6-O7 83°; C5-C6-O8-N9 -4°; C6-O8-N9-C10 179°; N9-C10-C11-F12 116° | 0.30

**C[Si](C)(C)CC(=O)O/N=C/CN**

- 1: C1-Si2-C5-C6 63°; Si2-C5-C6-O7 -84°; C5-C6-O8-N9 -177°; C6-O8-N9-C10 177°; N9-C10-C11-N12 -1° | 0.00
- 2: C1-Si2-C5-C6 -64°; Si2-C5-C6-O7 -88°; C5-C6-O8-N9 -178°; C6-O8-N9-C10 173°; N9-C10-C11-N12 -1° | 0.09
- 3: C1-Si2-C5-C6 60°; Si2-C5-C6-O7 84°; C5-C6-O8-N9 173°; C6-O8-N9-C10 177°; N9-C10-C11-N12 124° | 0.37
- 4: C1-Si2-C5-C6 -58°; Si2-C5-C6-O7 85°; C5-C6-O8-N9 -1°; C6-O8-N9-C10 -179°; N9-C10-C11-N12 2° | 0.57
- 5: C1-Si2-C5-C6 57°; Si2-C5-C6-O7 -88°; C5-C6-O8-N9 3°; C6-O8-N9-C10 -172°; N9-C10-C11-N12 -119° | 0.58